## Interaction energies (computed, gas phase, molecules kept rigid in the shapes that they have in contact, zero with the same shapes far apart, from a machine-learned potential, ±0.4 kJ/mol)

### hydroxide ([OH-]) and acrolein (C=CC=O), O···H

distance (Å)	interaction energy (kJ/mol)
1.46	-74.7
1.66	-96.6
1.86	-101.8
2.06	-98.6
2.26	-91.6
2.56	-78.6
2.86	-65.6
3.36	-47.2
3.86	-33.8
4.86	-17.9
5.86	-9.9
7.86	-2.9

### acetate (CC(=O)[O-]) and carbon disulfide (S=C=S), O···S

distance (Å)	interaction energy (kJ/mol)
2.49	-36.4
2.69	-48.2
2.89	-51.0
3.09	-49.3
3.29	-45.6
3.59	-38.5
3.89	-31.6
4.39	-22.2
4.89	-15.7
5.89	-8.0
6.89	-4.0
8.89	-1.6

### hydrogen fluoride (F) and dimethyl disulfide (CSSC), H···S

distance (Å)	interaction energy (kJ/mol)
1.80	-9.4
2.00	-25.1
2.20	-28.5
2.40	-26.7
2.60	-23.0
2.90	-17.1
3.20	-12.1
3.70	-6.7
4.20	-3.6
5.20	-1.2
6.20	-0.3
8.20	0.0

### C=C(F)C1CC1 and formaldehyde (C=O), F···C

distance (Å)	interaction energy (kJ/mol)
2.45	-6.4
2.65	-12.5
2.85	-13.8
3.05	-13.1
3.25	-11.6
3.55	-9.2
3.85	-7.0
4.35	-4.5
4.85	-3.0
5.85	-1.4
6.85	-0.8
8.85	-0.3